Tautomers (calculated, isolated molecules, 298.15 K, from a machine-learned potential, ±1.9 kJ/mol)

| tautomer A | tautomer B | ΔH (A to B) (kJ/mol) | ΔG (A to B) (kJ/mol) |
| --- | --- | --- | --- |
| C=C(O)Oc1cscn1 | CC(=O)Oc1cscn1 | -101.1 | -104.7 |
| C[Si](C)(C)C(c1ccccc1)=[N+]([O-])O | C[Si](C)(C)C(c1ccccc1)[N+](=O)[O-] | -39.1 | -37.5 |
| C=C(O)OC1CCCCN1 | CC(=O)OC1CCCCN1 | -115.5 | -120.1 |